Bond dissociation enthalpies, computed (gas phase, 298.15 K, machine-learned potential, ±2 kJ/mol):

CCCCBr

bond: radicals formed | bond dissociation enthalpy (kJ/mol)
- C-C: methyl radical, [CH3] + [CH2]CCBr | 376
- C-C: ethyl radical, [CH2]C + [CH2]CBr | 363
- C-C: [CH2]CC + [CH2]Br | 376
- C-Br: [CH2]CCC + bromine atom, [Br] | 298
- C-H: [CH2]CCCBr + hydrogen atom, [H] | 424
- C-H: C[CH]CCBr + hydrogen atom, [H] | 414
- C-H: CC[CH]CBr + hydrogen atom, [H] | 402
- C-H: CCC[CH]Br + hydrogen atom, [H] | 413

Oc1ccc2cc(Cc3ccccc3)oc2c1

- C-O: hydroxyl radical, [OH] + [c]1ccc2cc(Cc3ccccc3)oc2c1 | 464
- C-C: Oc1ccc2c[c]oc2c1 + benzyl radical, [CH2]c1ccccc1 | 422
- C-C: [CH2]c1cc2ccc(O)cc2o1 + phenyl radical, [c]1ccccc1 | 364
- O-H: [O]c1ccc2cc(Cc3ccccc3)oc2c1 + hydrogen atom, [H] | 347
- C-H: Oc1[c]cc2cc(Cc3ccccc3)oc2c1 + hydrogen atom, [H] | 476
- C-H: Oc1c[c]c2cc(Cc3ccccc3)oc2c1 + hydrogen atom, [H] | 475
- C-H: Oc1ccc2[c]c(Cc3ccccc3)oc2c1 + hydrogen atom, [H] | 504
- C-H: Oc1ccc2cc([CH]c3ccccc3)oc2c1 + hydrogen atom, [H] | 328
- C-H: Oc1ccc2cc(Cc3[c]cccc3)oc2c1 + hydrogen atom, [H] | 472
- C-H: Oc1ccc2cc(Cc3c[c]ccc3)oc2c1 + hydrogen atom, [H] | 471
- C-H: Oc1ccc2cc(Cc3cc[c]cc3)oc2c1 + hydrogen atom, [H] | 472
- C-H: Oc1[c]c2oc(Cc3ccccc3)cc2cc1 + hydrogen atom, [H] | 485

COC(=O)c1cc(C=O)cc(C(N)=O)c1

- C-O: methyl radical, [CH3] + NC(=O)c1cc(C=O)cc(C([O])=O)c1 | 373
- C-O: methoxy radical, C[O] + NC(=O)c1cc([C]=O)cc(C=O)c1 | 426
- C-C: CO[C]=O + NC(=O)c1c[c]cc(C=O)c1 | 451
- C-C: COC(=O)c1c[c]cc(C(N)=O)c1 + formyl radical, [CH]=O | 413
- C-C: COC(=O)c1c[c]cc(C=O)c1 + N[C]=O | 421
- C-N: COC(=O)c1cc([C]=O)cc(C=O)c1 + amino radical, [NH2] | 417
- C-H: [CH2]OC(=O)c1cc(C=O)cc(C(N)=O)c1 + hydrogen atom, [H] | 417
- C-H: COC(=O)c1[c]c(C=O)cc(C(N)=O)c1 + hydrogen atom, [H] | 483
- C-H: COC(=O)c1cc([C]=O)cc(C(N)=O)c1 + hydrogen atom, [H] | 383
- C-H: COC(=O)c1cc(C=O)[c]c(C(N)=O)c1 + hydrogen atom, [H] | 473
- N-H: COC(=O)c1cc(C=O)cc(C([NH])=O)c1 + hydrogen atom, [H] | 467
- C-H: COC(=O)c1[c]c(C(N)=O)cc(C=O)c1 + hydrogen atom, [H] | 472

C#CC1CCCC(S)O1

- C-C: [C]#C + SC1CCC[CH]O1 | 503
- C-S: C#CC1CCC[CH]O1 + sulfanyl radical, [SH] | 304
- C-H: [C]#CC1CCCC(S)O1 + hydrogen atom, [H] | 557
- C-H: C#C[C]1CCCC(S)O1 + hydrogen atom, [H] | 362
- C-H: C#CC1[CH]CCC(S)O1 + hydrogen atom, [H] | 423
- C-H: C#CC1C[CH]CC(S)O1 + hydrogen atom, [H] | 416
- C-H: C#CC1CC[CH]C(S)O1 + hydrogen atom, [H] | 413
- C-H: C#CC1CCC[C](S)O1 + hydrogen atom, [H] | 388
- S-H: C#CC1CCCC([S])O1 + hydrogen atom, [H] | 367

NC1CCC2CCCOC12

- C-N: amino radical, [NH2] + [CH]1CCC2CCCOC12 | 362
- N-H: [NH]C1CCC2CCCOC12 + hydrogen atom, [H] | 421
- C-H: N[C]1CCC2CCCOC12 + hydrogen atom, [H] | 378
- C-H: NC1[CH]CC2CCCOC12 + hydrogen atom, [H] | 407
- C-H: NC1C[CH]C2CCCOC12 + hydrogen atom, [H] | 404
- C-H: NC1CC[C]2CCCOC21 + hydrogen atom, [H] | 404
- C-H: NC1CCC2[CH]CCOC12 + hydrogen atom, [H] | 412
- C-H: NC1CCC2C[CH]COC12 + hydrogen atom, [H] | 418
- C-H: NC1CCC2CC[CH]OC12 + hydrogen atom, [H] | 403
- C-H: NC1CCC2CCCO[C]12 + hydrogen atom, [H] | 400

NC(S)C(=O)NCc1ccccc1

- C-N: amino radical, [NH2] + O=C([CH]S)NCc1ccccc1 | 310
- C-S: N[CH]C(=O)NCc1ccccc1 + sulfanyl radical, [SH] | 263
- C-C: N[CH]S + O=[C]NCc1ccccc1 | 333
- C-N: NC(S)[C]=O + [NH]Cc1ccccc1 | 419
- C-N: [NH]C(=O)C(N)S + benzyl radical, [CH2]c1ccccc1 | 363
- C-C: [CH2]NC(=O)C(N)S + phenyl radical, [c]1ccccc1 | 401
- N-H: [NH]C(S)C(=O)NCc1ccccc1 + hydrogen atom, [H] | 421
- C-H: N[C](S)C(=O)NCc1ccccc1 + hydrogen atom, [H] | 334
- S-H: NC([S])C(=O)NCc1ccccc1 + hydrogen atom, [H] | 372
- N-H: NC(S)C(=O)[N]Cc1ccccc1 + hydrogen atom, [H] | 461
- C-H: NC(S)C(=O)N[CH]c1ccccc1 + hydrogen atom, [H] | 348
- C-H: NC(S)C(=O)NCc1[c]cccc1 + hydrogen atom, [H] | 471
- C-H: NC(S)C(=O)NCc1c[c]ccc1 + hydrogen atom, [H] | 471
- C-H: NC(S)C(=O)NCc1cc[c]cc1 + hydrogen atom, [H] | 472

CC(CCC(=O)c1cnsn1)C1CCC1

- C-C: methyl radical, [CH3] + O=C(CC[CH]C1CCC1)c1cnsn1 | 369
- C-C: C[CH]C1CCC1 + [CH2]CC(=O)c1cnsn1 | 368
- C-C: [CH2]C(C)C1CCC1 + [CH2]C(=O)c1cnsn1 | 349
- C-C: [CH2]CC(C)C1CCC1 + O=[C]c1cnsn1 | 370
- C-C: CC(CC[C]=O)C1CCC1 + [c]1cnsn1 | 413
- C-C: C[CH]CCC(=O)c1cnsn1 + [CH]1CCC1 | 374
- C-H: [CH2]C(CCC(=O)c1cnsn1)C1CCC1 + hydrogen atom, [H] | 424
- C-H: C[C](CCC(=O)c1cnsn1)C1CCC1 + hydrogen atom, [H] | 405
- C-H: CC([CH]CC(=O)c1cnsn1)C1CCC1 + hydrogen atom, [H] | 415
- C-H: CC(C[CH]C(=O)c1cnsn1)C1CCC1 + hydrogen atom, [H] | 376
- C-H: CC(CCC(=O)c1[c]nsn1)C1CCC1 + hydrogen atom, [H] | 479
- C-H: CC(CCC(=O)c1cnsn1)[C]1CCC1 + hydrogen atom, [H] | 414
- C-H: CC(CCC(=O)c1cnsn1)C1[CH]CC1 + hydrogen atom, [H] | 420
- C-H: CC(CCC(=O)c1cnsn1)C1C[CH]C1 + hydrogen atom, [H] | 419

CCC1CCCCSC1

- C-C: methyl radical, [CH3] + [CH2]C1CCCCSC1 | 375
- C-C: ethyl radical, [CH2]C + [CH]1CCCCSC1 | 356
- C-H: [CH2]CC1CCCCSC1 + hydrogen atom, [H] | 422
- C-H: C[CH]C1CCCCSC1 + hydrogen atom, [H] | 414
- C-H: CC[C]1CCCCSC1 + hydrogen atom, [H] | 396
- C-H: CCC1[CH]CCCSC1 + hydrogen atom, [H] | 404
- C-H: CCC1C[CH]CCSC1 + hydrogen atom, [H] | 405
- C-H: CCC1CC[CH]CSC1 + hydrogen atom, [H] | 407
- C-H: CCC1CCC[CH]SC1 + hydrogen atom, [H] | 386
- C-H: CCC1[CH]SCCCC1 + hydrogen atom, [H] | 387